Bond dissociation enthalpies, calculated (gas phase, 298.15 K, some bonds left out, ±2 kJ/mol)

CC(=O)CC(O)C(=O)CC(C)(C)C:

| bond | radicals formed | bond dissociation enthalpy (kJ/mol) |
| --- | --- | --- |
| C-C | [CH2]C(C)=O + CC(C)(C)CC(=O)[CH]O | 278 |
| C-C | CC(=O)C[CH]O + CC(C)(C)C[C]=O | 330 |
| C-C | [CH2]C(=O)C(O)CC(C)=O + tert-butyl radical, C[C](C)C | 334 |
| C-H | CC(=O)C[C](O)C(=O)CC(C)(C)C + hydrogen atom, [H] | 338 |
| C-C | acetyl radical, C[C]=O + [CH2]C(O)C(=O)CC(C)(C)C | 354 |
| C-C | CC(=O)CC(O)[C]=O + [CH2]C(C)(C)C | 358 |
| C-C | C[C](C)CC(=O)C(O)CC(C)=O + methyl radical, [CH3] | 359 |
| C-C | methyl radical, [CH3] + CC(C)(C)CC(=O)C(O)C[C]=O | 360 |
| C-O | CC(=O)C[CH]C(=O)CC(C)(C)C + hydroxyl radical, [OH] | 376 |
| C-H | CC(=O)CC(O)C(=O)[CH]C(C)(C)C + hydrogen atom, [H] | 383 |
| C-H | CC(=O)[CH]C(O)C(=O)CC(C)(C)C + hydrogen atom, [H] | 389 |
| C-H | [CH2]C(=O)CC(O)C(=O)CC(C)(C)C + hydrogen atom, [H] | 403 |
| C-H | [CH2]C(C)(C)CC(=O)C(O)CC(C)=O + hydrogen atom, [H] | 430 |
| O-H | CC(=O)CC([O])C(=O)CC(C)(C)C + hydrogen atom, [H] | 441 |

C#CN(C(=O)Nc1ccccc1)c1ccoc1:

| bond | radicals formed | bond dissociation enthalpy (kJ/mol) |
| --- | --- | --- |
| C-N | C#C[N]c1ccoc1 + O=[C]Nc1ccccc1 | 288 |
| C-N | C#CN([C]=O)c1ccoc1 + [NH]c1ccccc1 | 361 |
| C-N | C#C[N]C(=O)Nc1ccccc1 + [c]1ccoc1 | 390 |
| N-H | C#CN(C(=O)[N]c1ccccc1)c1ccoc1 + hydrogen atom, [H] | 404 |
| C-N | [C]#C + O=C([N]c1ccoc1)Nc1ccccc1 | 424 |
| C-H | C#CN(C(=O)Nc1c[c]ccc1)c1ccoc1 + hydrogen atom, [H] | 471 |
| C-H | C#CN(C(=O)Nc1cc[c]cc1)c1ccoc1 + hydrogen atom, [H] | 475 |
| C-H | C#CN(C(=O)Nc1[c]cccc1)c1ccoc1 + hydrogen atom, [H] | 475 |
| C-H | [C]#CN(C(=O)Nc1ccccc1)c1ccoc1 + hydrogen atom, [H] | 490 |
| C-H | C#CN(C(=O)Nc1ccccc1)c1c[c]oc1 + hydrogen atom, [H] | 502 |
| C-H | C#CN(C(=O)Nc1ccccc1)c1[c]coc1 + hydrogen atom, [H] | 506 |
| C-H | C#CN(C(=O)Nc1ccccc1)c1[c]occ1 + hydrogen atom, [H] | 508 |

C=CCC#CCC(=O)O:

| bond | radicals formed | bond dissociation enthalpy (kJ/mol) |
| --- | --- | --- |
| C-H | C=C[CH]C#CCC(=O)O + hydrogen atom, [H] | 330 |
| C-C | [CH2]C#CCC=C + O=[C]O | 334 |
| C-H | C=CCC#C[CH]C(=O)O + hydrogen atom, [H] | 354 |
| C-C | vinyl radical, [CH]=C + [CH2]C#CCC(=O)O | 377 |
| C-O | C=CCC#CC[C]=O + hydroxyl radical, [OH] | 457 |
| C-H | C=[C]CC#CCC(=O)O + hydrogen atom, [H] | 457 |
| O-H | C=CCC#CCC([O])=O + hydrogen atom, [H] | 459 |
| C-C | allyl radical, [CH2]C=C + [C]#CCC(=O)O | 466 |
| C-H | [CH]=CCC#CCC(=O)O + hydrogen atom, [H] | 472 |
| C-C | [C]#CCC=C + [CH2]C(=O)O | 499 |